Calculated conformers (isolated molecules, atoms numbered as in the SMILES, hydrogens last, ±0.4 kJ/mol)

C[C@H]1CC[C@@H](NC2CCC2)N1:

conformer,shape,relative energy (kJ/mol)
1,C4-C5-N6-C7 -166°; C5-N6-C7-C8 173°,0.0
2,C4-C5-N6-C7 -177°; C5-N6-C7-C8 80°,0.6
3,C4-C5-N6-C7 -65°; C5-N6-C7-C8 -64°,0.9
4,C4-C5-N6-C7 -165°; C5-N6-C7-C8 -83°,3.1
5,C4-C5-N6-C7 -88°; C5-N6-C7-C8 -170°,6.3

[SiH3]/C=C/C=N/c1ccccc1:

conformer,shape,relative energy (kJ/mol)
1,C2-C3-C4-N5 -179°; C4-N5-C6-C7 -139°,0.0
2,C2-C3-C4-N5 4°; C4-N5-C6-C7 -138°,10.4

[SiH3]/C=C\C=N/c1ccccc1:

conformer,shape,relative energy (kJ/mol)
1,C2-C3-C4-N5 179°; C4-N5-C6-C7 -109°,0.0
2,C2-C3-C4-N5 -176°; C4-N5-C6-C7 66°,0.2
3,C2-C3-C4-N5 -176°; C4-N5-C6-C7 65°,0.4

C=C[C@H](C=O)C[C@H](C=C)c1ccccc1:

conformer,shape,relative energy (kJ/mol)
1,C1-C2-C3-C4 -109°; C2-C3-C4-O5 -110°; C2-C3-C6-C7 -177°; C3-C6-C7-C8 177°; C6-C7-C8-C9 0°,0.0
2,C1-C2-C3-C4 -109°; C2-C3-C4-O5 -112°; C2-C3-C6-C7 -175°; C3-C6-C7-C8 176°; C6-C7-C8-C9 112°,0.6
3,C1-C2-C3-C4 -107°; C2-C3-C4-O5 -124°; C2-C3-C6-C7 -66°; C3-C6-C7-C8 -65°; C6-C7-C8-C9 116°,1.7
4,C1-C2-C3-C4 26°; C2-C3-C4-O5 -116°; C2-C3-C6-C7 -170°; C3-C6-C7-C8 -177°; C6-C7-C8-C9 -130°,2.7
5,C1-C2-C3-C4 110°; C2-C3-C4-O5 111°; C2-C3-C6-C7 -175°; C3-C6-C7-C8 -176°; C6-C7-C8-C9 114°,4.8

C=C[C@H](C=O)C[C@@H](C=C)c1ccccc1:

conformer,shape,relative energy (kJ/mol)
1,C1-C2-C3-C4 -107°; C2-C3-C4-O5 -122°; C2-C3-C6-C7 -64°; C3-C6-C7-C8 179°; C6-C7-C8-C9 3°,0.0
2,C1-C2-C3-C4 -126°; C2-C3-C4-O5 -10°; C2-C3-C6-C7 -65°; C3-C6-C7-C8 174°; C6-C7-C8-C9 129°,3.8
3,C1-C2-C3-C4 -108°; C2-C3-C4-O5 -111°; C2-C3-C6-C7 -174°; C3-C6-C7-C8 59°; C6-C7-C8-C9 -117°,4.8
4,C1-C2-C3-C4 -119°; C2-C3-C4-O5 133°; C2-C3-C6-C7 -172°; C3-C6-C7-C8 68°; C6-C7-C8-C9 -108°,8.3
5,C1-C2-C3-C4 26°; C2-C3-C4-O5 -115°; C2-C3-C6-C7 -167°; C3-C6-C7-C8 66°; C6-C7-C8-C9 -122°,8.3

C#CBCc1ccc(N)cc1:

conformer,shape,relative energy (kJ/mol)
1,C2-B3-C4-C5 -91°; B3-C4-C5-C6 -87°; C7-C8-N9-H18 27°,0.0
2,C2-B3-C4-C5 91°; B3-C4-C5-C6 -90°; C7-C8-N9-H18 -27°,0.4
3,C2-B3-C4-C5 7°; B3-C4-C5-C6 101°; C7-C8-N9-H18 26°,5.7
4,C2-B3-C4-C5 0°; B3-C4-C5-C6 -89°; C7-C8-N9-H18 -28°,5.8